## Geometry and vibrations (computed, gas phase, Å, at the energy minimum)

### CC(C)c1nc(C[C@H](B(O)O)[C@@]2(CN)CN2)cs1, C11H20BN3O2S

Harmonic vibrations (cm^-1): 14, 24, 33, 52, 57, 80, 116, 127, 147, 174, 207, 220, 231, 260, 266, 291, 307, 324, 335, 351, 352, 386, 417, 440, 472, 485, 566, 580, 594, 608, 641, 651, 682, 724, 741, 755, 846, 863, 874, 896, 903, 916, 928, 936, 969, 973, 976, 994, 1001, 1020, 1044, 1059, 1080, 1102, 1111, 1122, 1137, 1144, 1152, 1172, 1187, 1205, 1215, 1239, 1267, 1300, 1319, 1338, 1342, 1357, 1386, 1391, 1396, 1399, 1413, 1416, 1442, 1446, 1482, 1492, 1497, 1504, 1506, 1508, 1523, 1526, 1563, 1640, 3022, 3026, 3037, 3038, 3043, 3044, 3080, 3094, 3116, 3119, 3122, 3126, 3130, 3226, 3250, 3388, 3487, 3491, 3583, 3844
Zero-point energy: 200.8 kcal/mol
Entropy at 298.15 K (vibrations below 60 cm^-1 counted as 60): 592.2 J/(mol K)
Rotational constants (GHz): 0.582, 0.231, 0.211

38
CC(C)c1nc(C[C@H](B(O)O)[C@@]2(CN)CN2)cs1 C11H20BN3O2S
H -0.500 -2.317 1.577
H -2.309 -1.743 -2.378
H -1.147 -0.757 -3.907
C 1.007 1.427 1.967
H 2.806 -1.549 2.112
H -0.782 0.919 -1.550
H -1.411 2.382 2.792
H -0.861 3.997 3.264
C -0.554 2.959 3.139
N -1.533 -0.259 -3.112
C 2.129 -0.719 1.996
H -1.300 -0.745 -0.111
H 0.360 0.698 -2.883
H 2.175 -1.609 -0.798
C 0.203 -0.975 -1.567
C 0.186 -1.905 0.834
C -0.410 0.204 -2.284
N 0.266 0.510 1.414
C 0.583 2.859 2.123
B -1.571 -2.739 -0.896
C 1.677 -1.088 -1.602
H -0.251 2.569 4.110
C 0.162 3.435 0.774
O -2.414 -2.617 -1.945
H 1.440 3.422 2.499
H -0.136 4.477 0.885
S 2.529 0.854 2.542
N 0.859 -1.884 -2.537
H 0.805 -2.838 -2.194
C -0.626 -1.553 -0.416
H -2.055 0.527 -3.477
H 2.260 -0.304 -2.066
H -2.153 -4.551 -0.581
H 0.976 3.382 0.051
O -1.529 -3.923 -0.209
H -0.682 2.871 0.379
C 0.890 -0.718 1.422
H 0.909 -2.697 0.633

### O=C(O)[C@H](CCl)NOC(F)(F)F, C4H5ClF3NO3

Harmonic vibrations (cm^-1): 38, 54, 60, 63, 95, 141, 177, 270, 278, 327, 419, 439, 514, 521, 588, 614, 641, 650, 678, 717, 764, 846, 889, 903, 989, 1054, 1093, 1155, 1181, 1227, 1247, 1271, 1289, 1296, 1320, 1346, 1415, 1478, 1517, 1835, 3094, 3111, 3180, 3489, 3769
Zero-point energy: 68.7 kcal/mol
Entropy at 298.15 K (vibrations below 60 cm^-1 counted as 60): 464.1 J/(mol K)
Rotational constants (GHz): 1.300, 0.450, 0.392

17
O=C(O)[C@H](CCl)NOC(F)(F)F C4H5ClF3NO3
H 0.690 1.048 0.184
H -0.846 -1.306 -0.481
O -0.788 -1.100 1.943
O -0.361 1.033 2.513
H -0.555 0.676 3.389
H -1.399 2.301 0.391
H -1.161 1.721 -1.280
Cl -2.941 0.633 -0.203
C -0.246 0.490 0.214
F 2.199 -0.011 -1.819
C 1.900 -1.263 -1.470
N -0.137 -0.617 -0.718
O 1.081 -1.313 -0.389
C -0.493 0.021 1.638
C -1.345 1.429 -0.252
F 1.386 -1.862 -2.534
F 3.015 -1.882 -1.126